# Calculated geometry (isolated molecules, Å, at the energy minimum)

25
C8H13NO3
H -1.79 2.71 -2.47
C -1.99 1.14 -1.13
O 2.53 1.02 0.12
O 3.89 0.52 -1.50
C -0.55 0.05 2.47
C -0.48 -2.07 1.12
H -0.35 -0.51 3.38
H -0.20 2.12 -1.74
H -3.07 1.08 -1.24
H 2.19 -0.83 -2.48
C -1.27 2.03 -1.81
H -1.56 -2.06 0.95
H -0.11 -1.05 -1.81
H -0.01 -2.61 0.30
C 0.06 -0.66 1.27
H 0.20 1.19 0.18
H -0.14 1.05 2.58
H -0.29 -2.64 2.04
H 1.14 -0.70 1.41
H -1.63 0.14 2.35
C -0.15 0.17 0.00
C 0.53 -0.43 -1.19
C 1.79 -0.34 -1.60
N 2.81 0.46 -0.94
O -1.56 0.21 -0.25
SMILES: C=CO[C@H](/C=C\[N+](=O)[O-])C(C)C

24
C7H12N2O3
C -1.51 0.24 2.41
C -1.51 1.04 1.35
H -2.20 -1.58 -1.47
C 0.47 0.26 -2.28
H -0.95 -0.68 2.47
N 3.02 0.18 1.65
O -0.88 0.86 0.16
O 3.53 1.15 2.21
H 1.30 1.38 1.34
H 0.02 1.25 -2.29
N -0.31 -0.70 -1.51
H -2.06 1.98 1.34
C 1.06 -0.57 0.47
C 1.68 0.39 1.13
H 1.56 -1.52 0.32
H -0.97 -1.18 0.37
O 3.55 -0.91 1.52
H -2.21 0.10 -2.03
H 0.54 -0.11 -3.31
H -2.09 0.54 3.27
H -1.58 -1.19 -3.08
H 1.48 0.33 -1.88
C -1.65 -0.84 -2.05
C -0.32 -0.44 -0.10
SMILES: C=CO[C@H](/C=C/[N+](=O)[O-])N(C)C

29
C12H13NO3
H -1.67 -1.60 -1.70
H 0.08 3.18 -0.65
H -0.51 -2.22 0.10
H 2.97 2.68 -2.80
C 0.07 -0.18 -0.23
C 0.25 -1.40 1.90
C 1.01 -0.52 -1.21
H -1.27 -0.98 3.36
O -1.88 -0.98 1.00
H 1.26 -1.56 -1.37
C 1.28 1.81 -1.79
N 0.61 -1.34 4.28
C -0.25 -1.22 3.11
C 0.34 2.14 -0.81
H 1.30 -1.63 1.79
C -0.26 1.15 -0.03
C 1.61 0.47 -1.97
H 1.43 2.92 -3.62
H -3.52 -1.54 -1.88
H -0.98 1.42 0.72
C -2.64 -1.45 -1.25
O 0.08 -1.13 5.36
H 2.34 0.20 -2.73
H 1.81 3.86 -2.18
C 1.91 2.88 -2.64
O 1.79 -1.64 4.12
H -3.81 -0.95 0.44
C -0.55 -1.26 0.64
C -2.83 -1.13 0.03
SMILES: C=CO[C@H](/C=C/[N+](=O)[O-])c1ccc(C)cc1